# Reaction energies (calculated, isolated molecules, 298.15 K, ±0.7 kcal/mol)

reaction: reaction enthalpy (kcal/mol)
CCC(CCBr)OC(C)=O + N (ammonia) → CCC(CCN)OC(C)=O + Br (hydrogen bromide): 4.6
CCC(CCBr)OC(C)=O + ClCl (chlorine) → CCC(CCBr)OC(=O)CCl + Cl (hydrogen chloride): -23.4
CCC(CCC(C)(C)C)CNC(C)=O + C (methane) → CC (ethane) + CC(=O)NCC(C)CCC(C)(C)C: 3.2
CCC(CCC(C)(C)C)CNC(C)=O + ClCl (chlorine) → CC(=O)NCC(CCCl)CCC(C)(C)C + Cl (hydrogen chloride): -28.4
CCC(CCC(F)(F)F)N(C)C + C (methane) → CCCC(CC)N(C)C + FC(F)F (fluoroform): 11.6
CCC(CCC(F)(F)F)N(C)C + C (methane) → CC (ethane) + CC(CCC(F)(F)F)N(C)C: 1.9
CCC(CCC1CC1)CC(=O)O + C (methane) → CCC(C)CC(=O)O + CCC1CC1 (ethylcyclopropane): 1.8
CCC(CCC1CC1)CC(=O)O + ClCl (chlorine) → CC(Cl)C(CCC1CC1)CC(=O)O + Cl (hydrogen chloride): -31.6
CCC(CCC1CC1)OC + [H][H] (hydrogen) → CCC(CCC(C)C)OC: -37.1
CCC(CCC1CC1)OC + ClCl (chlorine) → COC(CCC1CC1)C(C)Cl + Cl (hydrogen chloride): -31.2
CCC(CCCN)CC(C)(C)C + C (methane) → CC(C)(C)C (neopentane) + CCC(C)CCCN: -0.7
CCC(CCCN)CC(C)(C)C + ClCl (chlorine) → CCC(CC(Cl)CN)CC(C)(C)C + Cl (hydrogen chloride): -34.3
CCC(CCCl)C[N+](=O)[O-] + O (water) → CCC(CCO)C[N+](=O)[O-] + Cl (hydrogen chloride): 6.4
CCC(CCCl)C[N+](=O)[O-] + 3 [H][H] (hydrogen) → CCC(CN)CCCl + 2 O (water): -101.6
CCC(CCN)CCN(C)C + ClCl (chlorine) → CCC(CCN)C(Cl)CN(C)C + Cl (hydrogen chloride): -30.3
CCC(CCN)CCN(C)C + ClCl (chlorine) → CN(C)CCC(CCN)CCCl + Cl (hydrogen chloride): -28.0